# Bonds broken and formed (computed, isolated molecules, 298.15 K, bond dissociation enthalpies in kcal/mol, ±0.6 kcal/mol)

CC#CC(=O)Cc1ccc(N)cc1 + chlorine, ClCl -> CC#CC(=O)Cc1ccc(N)c(Cl)c1 + hydrogen chloride, Cl: ΔH -30.8 kcal/mol
  broken: C-H in CC#CC(=O)Cc1ccc(N)cc1 113.1, Cl-Cl in chlorine, ClCl 57.8
  formed: C-Cl in CC#CC(=O)Cc1ccc(N)c(Cl)c1 98.7, H-Cl in hydrogen chloride, Cl 103.0